Calculated isomers (isolated molecules, 298.15 K):

C6H10Cl2O (±1.7 kJ/mol):

| isomer | enthalpy above the lowest of these (kJ/mol) |
| --- | --- |
| CC(=O)CC[C@H](Cl)CCl | 0.0 |
| CC(=O)[C@H](Cl)CCCCl | 11.9 |
| Cl[C@H]1CCO[C@H](Cl)CC1 | 27.7 |
| ClC[C@H](Cl)CC[C@H]1CO1 | 124.4 |

C13H13F3O2 (±1.2 kJ/mol):

| isomer | enthalpy above the lowest of these (kJ/mol) |
| --- | --- |
| C=C(CO/C=C\OC(F)(F)F)c1ccc(C)cc1 | 0.0 |
| C=C(CO/C=C/OC(F)(F)F)c1ccc(C)cc1 | 1.5 |

C5H8O2S2 (±0.8 kJ/mol):

| isomer | enthalpy above the lowest of these (kJ/mol) |
| --- | --- |
| C[S@](=O)CC(=S)[C@@H]1CO1 | 0.0 |
| C[S@](=O)CC(=S)[C@H]1CO1 | 1.1 |